Calculated conformers (gas phase, atoms numbered as in the SMILES, hydrogens last, machine-learned potential, ±0.1 kcal/mol)

**C#CNC(=S)NCC(C)=O**

conformer: shape | ΔE (kcal/mol)
1: C2-N3-C4-S5 -180°; N3-C4-N6-C7 -180°; C4-N6-C7-C8 180°; N6-C7-C8-C9 180° | 0.00
2: C2-N3-C4-S5 179°; N3-C4-N6-C7 172°; C4-N6-C7-C8 -74°; N6-C7-C8-C9 159° | 2.04
3: C2-N3-C4-S5 -180°; N3-C4-N6-C7 -179°; C4-N6-C7-C8 -87°; N6-C7-C8-C9 6° | 2.79
4: C2-N3-C4-S5 0°; N3-C4-N6-C7 -180°; C4-N6-C7-C8 -180°; N6-C7-C8-C9 -180° | 5.33
5: C2-N3-C4-S5 179°; N3-C4-N6-C7 0°; C4-N6-C7-C8 -180°; N6-C7-C8-C9 -180° | 8.01

**O=C([C@H]1NCCCCCS1)[C@@]12C[C@H](Br)N[C@@H]1CCO2**

1: O1-C2-C3-N4 -24°; O1-C2-C11-C12 -58° | 0.00
2: O1-C2-C3-N4 120°; O1-C2-C11-C12 -55°; hydrogen bond N4-H···O19 2.11 Å | 0.45
3: O1-C2-C3-N4 -25°; O1-C2-C11-C12 -61° | 1.92
4: O1-C2-C3-N4 -106°; O1-C2-C11-C12 -35° | 3.85
5: O1-C2-C3-N4 -9°; O1-C2-C11-C12 -65° | 4.37

**COC(=O)C[C@H](CC#N)OC(C)=O**

1: C1-O2-C3-O4 1°; O2-C3-C5-C6 -179°; C3-C5-C6-C7 -68°; C5-C6-C7-C8 -57°; C5-C6-O10-C11 -160° | 0.00
2: C1-O2-C3-O4 1°; O2-C3-C5-C6 -160°; C3-C5-C6-C7 -173°; C5-C6-C7-C8 -57°; C5-C6-O10-C11 -158° | 0.49
3: C1-O2-C3-O4 1°; O2-C3-C5-C6 106°; C3-C5-C6-C7 66°; C5-C6-C7-C8 178°; C5-C6-O10-C11 -80° | 1.33

**N#C/C(O)=C/C(=O)Cc1ccc([N+](=O)[O-])cc1**

1: C2-C3-O4-H18 -180°; C3-C5-C6-O7 1°; C5-C6-C8-C9 -74°; C6-C8-C9-C10 -68°; C11-C12-N13-O14 -2°; hydrogen bond O4-H···O7 1.68 Å | 0.00
2: C2-C3-O4-H18 -180°; C3-C5-C6-O7 0°; C5-C6-C8-C9 -66°; C6-C8-C9-C10 -64°; C11-C12-N13-O14 0°; hydrogen bond O4-H···O7 1.68 Å | 0.01
3: C2-C3-O4-H18 180°; C3-C5-C6-O7 0°; C5-C6-C8-C9 180°; C6-C8-C9-C10 -89°; C11-C12-N13-O14 0°; hydrogen bond O4-H···O7 1.69 Å | 0.51
4: C2-C3-O4-H18 -180°; C3-C5-C6-O7 -1°; C5-C6-C8-C9 13°; C6-C8-C9-C10 -96°; C11-C12-N13-O14 1°; hydrogen bond O4-H···O7 1.66 Å | 0.58